# Isomers, computed (gas phase, 298.15 K, ±1 kJ/mol)

## C12H24

| isomer | ΔH relative to the lowest isomer listed (kJ/mol) |
| --- | --- |
| CC(C)(C)C/C=C/CC(C)(C)C | 0 |
| CC(C)(C)C/C=C\CC(C)(C)C | 4 |

## C9H15ClN2O

| isomer | ΔH relative to the lowest isomer listed (kJ/mol) |
| --- | --- |
| N[C@]1(Cl)CCC[C@@H]2NC[C@H](C=O)[C@H]21 | 0 |
| N[C@]1(Cl)CCC[C@@H]2NC[C@H](C=O)[C@@H]21 | 15 |
| N[C@]1(Cl)CCC[C@H]2NC[C@@H](C=O)[C@@H]21 | 28 |
| N[C@]1(Cl)CCC[C@H]2NC[C@H](C=O)[C@@H]21 | 16 |

## C11H16N2

| isomer | ΔH relative to the lowest isomer listed (kJ/mol) |
| --- | --- |
| CC(C)[N@]1C[C@H]1c1ccc(N)cc1 | 0 |
| CC(C)[N@]1C[C@@H]1c1ccc(N)cc1 | 13 |

## C7H12O3S

| isomer | ΔH relative to the lowest isomer listed (kJ/mol) |
| --- | --- |
| COCCC(=O)/C=C/[S@](C)=O | 0 |
| COCCC(=O)/C=C\[S@](C)=O | 9 |

## C20H37NO2S

| isomer | ΔH relative to the lowest isomer listed (kJ/mol) |
| --- | --- |
| CC(C)[C@H]1C[C@@H]2CCCS[C@H]2O[C@H]([C@@H](O)C2CCCCCCC2)N1 | 33 |
| CC(C)[C@H]1C[C@H]2CCCS[C@@H]2O[C@@H]([C@H](O)C2CCCCCCC2)N1 | 16 |
| CC(C)[C@H]1C[C@H]2CCCS[C@H]2O[C@H]([C@H](O)C2CCCCCCC2)N1 | 0 |
| CC(C)[C@H]1C[C@@H]2CCCS[C@H]2O[C@@H]([C@H](O)C2CCCCCCC2)N1 | 21 |

## C11H23ClN2OS

| isomer | ΔH relative to the lowest isomer listed (kJ/mol) |
| --- | --- |
| CN1[C@H](CCO)[C@@H](N)S[C@]1(Cl)CC(C)(C)C | 0 |
| CN1[C@H](CCO)[C@H](N)S[C@@]1(Cl)CC(C)(C)C | 32 |
| CN1[C@H](CCO)[C@@H](N)S[C@@]1(Cl)CC(C)(C)C | 24 |
| CN1[C@H](CCO)[C@H](N)S[C@]1(Cl)CC(C)(C)C | 27 |

## C12H13N3

| isomer | ΔH relative to the lowest isomer listed (kJ/mol) |
| --- | --- |
| C=C[C@H](C#N)N/C=C/c1ccc(N)cc1 | 0 |
| C=C[C@H](C#N)N/C=C\c1ccc(N)cc1 | 1 |

## C10H19N3O2Si

| isomer | ΔH relative to the lowest isomer listed (kJ/mol) |
| --- | --- |
| CC[C@H](OC)[Si](C)(C)c1nc[nH]c1/C=N/O | 7 |
| CC[C@H](OC)[Si](C)(C)c1nc[nH]c1/C=N\O | 0 |